Computed bond dissociation enthalpies of C#CCNC(C(=O)O)C1CC1 (isolated molecules, 298.15 K, some bonds left out, ±2 kJ/mol)

bond	radicals formed	bond dissociation enthalpy (kJ/mol)
C-H	[C]#CCNC(C(=O)O)C1CC1 + [H] (hydrogen atom)	557.8
C-C	[C]#C + [CH2]NC(C(=O)O)C1CC1	496.3
C-O	C#CCNC([C]=O)C1CC1 + [OH] (hydroxyl radical)	459.2
C-H	C#CCNC(C(=O)O)C1[CH]C1 + [H] (hydrogen atom)	457.5
C-H	C#CCNC([C]1CC1)C(=O)O + [H] (hydrogen atom)	450.2
N-H	C#CC[N]C(C(=O)O)C1CC1 + [H] (hydrogen atom)	411.4
C-C	C#CCN[CH]C1CC1 + O=[C]O	358.5
C-H	C#C[CH]NC(C(=O)O)C1CC1 + [H] (hydrogen atom)	346.8
C-H	C#CCN[C](C(=O)O)C1CC1 + [H] (hydrogen atom)	340.1
C-C	C#CCN[CH]C(=O)O + [CH]1CC1	338.1
C-N	C#CC[NH] + O=C(O)[CH]C1CC1	314.2
C-N	C#C[CH2] + [NH]C(C(=O)O)C1CC1	304.8